# Conformers (calculated, gas phase, atoms numbered as in the SMILES, hydrogens last, ±0.1 kcal/mol)

## C1C[C@H]2CCNC[C@H]3CCN[C@]23C1

conformer	shape	relative energy (kcal/mol)
1	differs in other angles	0.00
2	differs in other angles	0.50

## C1C[C@H]2CCNC[C@H]3CCN[C@@]23C1

conformer	shape	relative energy (kcal/mol)
1	differs in other angles	0.00
2	differs in other angles	1.92
3	differs in other angles	2.55

## C1C[C@H]2CCNC[C@@H]3CCN[C@@]23C1

conformer	shape	relative energy (kcal/mol)
1	differs in other angles	0.00
2	differs in other angles	0.81

## C/N=C(/C#N)COC(C)=O

conformer	shape	relative energy (kcal/mol)
1	N2-C3-C6-O7 -133°; C3-C6-O7-C8 74°; C6-O7-C8-C9 -177°	0.00
2	N2-C3-C6-O7 -123°; C3-C6-O7-C8 76°; C6-O7-C8-C9 -177°	0.26
3	N2-C3-C6-O7 -53°; C3-C6-O7-C8 -67°; C6-O7-C8-C9 -179°	1.09
4	N2-C3-C6-O7 65°; C3-C6-O7-C8 -131°; C6-O7-C8-C9 -179°	1.37
5	N2-C3-C6-O7 -78°; C3-C6-O7-C8 176°; C6-O7-C8-C9 179°	2.03

## Sc1ccc2cc(S)oc2c1

conformer	shape	relative energy (kcal/mol)
1	H12-S1-C2-C3 178°; C6-C7-S8-H16 122°	0.00
2	H12-S1-C2-C3 -27°; C6-C7-S8-H16 -124°	0.08
3	H12-S1-C2-C3 -43°; C6-C7-S8-H16 0°	1.29

## C#CN(C(=O)c1cnccc1C(F)(F)F)[C@]1(F)CCCOC1

conformer	shape	relative energy (kcal/mol)
1	C2-N3-C4-O5 175°; N3-C4-C6-C7 -72°; C10-C11-C12-F13 143°; C2-N3-C16-F17 119°; N3 on C16 equatorial; F17 on C16 axial	0.00
2	C2-N3-C4-O5 -167°; N3-C4-C6-C7 69°; C10-C11-C12-F13 97°; C2-N3-C16-F17 -18°; N3 on C16 equatorial; F17 on C16 axial	0.06
3	C2-N3-C4-O5 159°; N3-C4-C6-C7 111°; C10-C11-C12-F13 22°; C2-N3-C16-F17 -95°; N3 on C16 equatorial; F17 on C16 axial	0.16
4	C2-N3-C4-O5 166°; N3-C4-C6-C7 -65°; C10-C11-C12-F13 22°; C2-N3-C16-F17 -100°; N3 on C16 equatorial; F17 on C16 axial	0.59
5	C2-N3-C4-O5 -172°; N3-C4-C6-C7 -104°; C10-C11-C12-F13 -166°; C2-N3-C16-F17 100°	2.93